Reaction energies (computed, gas phase, 298.15 K, machine-learned potential, ±0.03 eV)

reaction: heat of reaction (eV)
CC(O)(C#N)C(=O)O + chlorine, ClCl ⇌ N#CC(O)(CCl)C(=O)O + hydrogen chloride, Cl: -1.098
CC(O)(C#N)C(=O)O + methylamine, CN ⇌ CNC(=O)C(C)(O)C#N + water, O: -0.478
CC(O)(C#N)C(=O)O ⇌ C=C(C#N)C(=O)O + water, O: 0.382
CC(O)(C#N)C(=O)O ⇌ CC(O)C#N + carbon dioxide, O=C=O: -0.357
NC(=O)c1ccnc([N+](=O)[O-])c1 + nitric acid, O[N+](=O)[O-] ⇌ NC(=O)c1ccnc([N+](=O)[O-])c1[N+](=O)[O-] + water, O: -0.692
NC(=O)c1ccnc([N+](=O)[O-])c1 + methane, C ⇌ Cc1ccnc([N+](=O)[O-])c1 + formamide, NC=O: 0.232
NC(=O)c1ccnc([N+](=O)[O-])c1 + water, O ⇌ ammonia, N + O=C(O)c1ccnc([N+](=O)[O-])c1: 0.053
NC(=O)c1ccnc([N+](=O)[O-])c1 + chlorine, ClCl ⇌ NC(=O)c1cc(Cl)nc([N+](=O)[O-])c1 + hydrogen chloride, Cl: -1.244
Fc1ccc(-c2ccno2)cc1 + nitric acid, O[N+](=O)[O-] ⇌ O=[N+]([O-])c1cc(-c2ccc(F)cc2)on1 + water, O: -0.944
Fc1ccc(-c2ccno2)cc1 + chlorine, ClCl ⇌ Fc1ccc(-c2oncc2Cl)cc1 + hydrogen chloride, Cl: -1.056
Fc1ccc(-c2ccno2)cc1 + nitric acid, O[N+](=O)[O-] ⇌ O=[N+]([O-])c1cnoc1-c1ccc(F)cc1 + water, O: -0.990
Fc1ccc(-c2ccno2)cc1 + chlorine, ClCl ⇌ Fc1ccc(-c2ccno2)c(Cl)c1 + hydrogen chloride, Cl: -1.144
COCS(=O)(=O)NC[N+](=O)[O-] + chlorine, ClCl ⇌ COCS(=O)(=O)NC(Cl)[N+](=O)[O-] + hydrogen chloride, Cl: -1.034
COCS(=O)(=O)NC[N+](=O)[O-] + chlorine, ClCl ⇌ O=[N+]([O-])CNS(=O)(=O)COCCl + hydrogen chloride, Cl: -1.295
COCS(=O)(=O)NC[N+](=O)[O-] + 3 hydrogen, [H][H] ⇌ COCS(=O)(=O)NCN + 2 water, O: -4.610